# Geometry and vibrations (computed, gas phase, Å, at the energy minimum)

## CC(=O)Nc1nc(NO)nc2ccnnc12, C8H8N6O2

24
C8H8N6O2
C 3.159 1.672 -0.588
C 1.448 0.947 0.884
H -3.355 -2.261 -3.013
H 0.608 0.661 4.044
H -2.492 -0.794 -3.526
N 1.368 0.600 -1.520
C -2.169 -1.386 -1.489
N 0.866 0.786 2.100
H 3.230 1.975 1.543
C -0.431 -0.201 -0.151
C -2.425 -1.710 -2.939
C -0.302 0.172 2.072
N -0.956 0.052 3.247
H 4.105 2.149 -0.799
N -0.992 -0.347 1.012
C 0.845 0.477 -0.293
O -2.898 -1.706 -0.587
H -0.416 -0.463 -2.123
O -0.224 0.304 4.406
N 2.525 1.198 -1.683
C 2.682 1.579 0.701
H -1.609 -2.310 -3.343
N -0.982 -0.669 -1.310
H -1.586 -0.726 3.353

Frequencies (harmonic, cm-1): 37, 55, 79, 89, 105, 157, 172, 190, 254, 282, 295, 314, 392, 399, 415, 457, 497, 551, 567, 569, 585, 607, 689, 710, 730, 758, 788, 808, 831, 870, 932, 953, 999, 1011, 1040, 1060, 1061, 1108, 1151, 1173, 1186, 1235, 1314, 1356, 1368, 1399, 1408, 1452, 1479, 1492, 1496, 1520, 1561, 1595, 1602, 1628, 1674, 1812, 3052, 3124, 3180, 3202, 3218, 3547, 3592, 3633
Zero-point energy: 109.9 kcal/mol
Entropy at 298.15 K (vibrations below 60 cm^-1 counted as 60): 492.0 J/(mol K)
Rotational constants (GHz): 0.630, 0.478, 0.273

## CC(=O)Nc1nc(P(C)C)ccc1SC[N+](=O)[O-], C10H14N3O3PS

32
C10H14N3O3PS
O 4.078 1.469 3.125
H 0.923 2.800 1.300
S 3.091 1.495 -0.017
C -3.904 1.402 0.731
H 0.429 -3.958 -1.752
N 1.668 -0.875 -1.245
H -4.400 -0.586 -1.555
H 2.569 -0.481 -1.478
H -2.733 -1.094 -1.844
C -3.355 -0.306 -1.428
C -0.829 1.611 0.895
H 3.418 -0.703 0.945
O 2.422 -2.629 -2.399
C 1.377 1.094 0.103
H -4.968 1.208 0.599
H 4.862 0.375 1.075
H -3.162 0.624 -1.962
C 0.825 -0.050 -0.520
C 1.511 -2.165 -1.744
H -0.581 -2.504 -1.966
C 3.781 0.301 1.138
C 0.263 -2.935 -1.433
O 2.390 0.105 2.976
H -3.753 1.698 1.768
C 0.523 1.923 0.811
N 3.393 0.648 2.539
H -3.609 2.218 0.071
C -1.281 0.458 0.262
H -1.504 2.249 1.444
H 0.022 -2.889 -0.374
P -3.003 -0.155 0.368
N -0.461 -0.350 -0.435

Frequencies (harmonic, cm-1): 16, 20, 28, 38, 48, 72, 75, 98, 115, 162, 172, 178, 194, 227, 231, 245, 247, 279, 292, 313, 386, 400, 431, 459, 474, 515, 562, 581, 608, 656, 656, 689, 703, 723, 733, 760, 784, 805, 828, 833, 850, 886, 922, 926, 950, 966, 984, 1004, 1029, 1064, 1065, 1150, 1194, 1207, 1244, 1273, 1295, 1313, 1325, 1330, 1393, 1408, 1415, 1434, 1445, 1462, 1467, 1468, 1476, 1482, 1484, 1521, 1597, 1613, 1616, 1760, 3031, 3036, 3070, 3104, 3120, 3124, 3130, 3146, 3148, 3176, 3189, 3193, 3221, 3559
Zero-point energy: 151.4 kcal/mol
Entropy at 298.15 K (vibrations below 60 cm^-1 counted as 60): 611.9 J/(mol K)
Rotational constants (GHz): 0.444, 0.239, 0.177

## CC(=O)Nc1nc2ccc(/C=N/O)cc2cc1C(C)C, C15H17N3O2

37
C15H17N3O2
H -3.936 0.276 0.360
H 3.047 0.981 2.465
C 0.941 -0.948 -4.712
C -3.634 -0.265 1.257
N 0.308 0.429 2.890
C 2.290 -0.600 -2.620
C -2.560 1.809 2.148
H 2.504 -1.425 -7.181
H -3.513 -1.317 1.000
N 1.286 0.038 0.822
O 1.648 -1.325 -6.758
H 3.190 -0.718 -3.206
H -0.042 -1.004 -5.174
H 3.460 0.317 4.075
C -1.140 0.106 0.983
C -2.359 0.318 1.854
H -2.202 -0.221 -0.833
H -1.669 2.277 2.566
H -4.446 -0.180 1.977
H -2.802 2.332 1.223
C 0.193 0.185 1.527
N 1.993 -1.100 -5.421
C -1.233 -0.140 -0.358
O 1.180 0.791 4.907
H -3.382 1.953 2.849
C -0.075 -0.300 -1.157
C 1.174 -0.203 -0.512
C 1.035 -0.697 -3.276
C 2.784 0.254 3.229
H -2.191 -0.208 2.800
H 3.306 -0.283 -0.764
H 2.839 -0.723 2.755
H -1.087 -0.621 -3.035
C 1.402 0.513 3.746
C -0.123 -0.549 -2.546
C 2.357 -0.360 -1.275
H -0.545 0.605 3.394

Frequencies (harmonic, cm-1): 17, 35, 58, 74, 83, 91, 125, 135, 172, 176, 199, 212, 238, 256, 276, 290, 298, 321, 354, 390, 405, 408, 420, 450, 463, 486, 505, 528, 555, 595, 617, 628, 646, 660, 695, 753, 769, 797, 830, 856, 866, 884, 900, 935, 944, 960, 965, 973, 983, 999, 1001, 1036, 1066, 1090, 1120, 1146, 1155, 1191, 1207, 1247, 1257, 1277, 1289, 1324, 1335, 1343, 1379, 1394, 1406, 1417, 1423, 1427, 1447, 1450, 1459, 1476, 1479, 1494, 1504, 1513, 1523, 1530, 1548, 1617, 1655, 1675, 1680, 1757, 3013, 3035, 3038, 3070, 3111, 3115, 3118, 3120, 3123, 3149, 3163, 3177, 3189, 3197, 3214, 3630, 3843
Zero-point energy: 188.6 kcal/mol
Entropy at 298.15 K (vibrations below 60 cm^-1 counted as 60): 588.7 J/(mol K)
Rotational constants (GHz): 0.615, 0.163, 0.132

## CC(=O)Nc1nc2ccc(/C=N\O)cc2cc1C(C)C, C15H17N3O2

37
C15H17N3O2
H 3.052 1.650 -2.271
H 2.105 -2.911 -0.890
C 2.557 1.399 -3.206
C -0.074 -2.658 -0.978
N 1.511 -0.713 -2.356
C 1.196 -3.394 -0.535
C -1.354 1.145 2.008
H -3.709 1.250 4.927
N -2.754 2.726 4.351
N 0.919 1.009 -0.917
C -1.302 -3.394 -0.455
C -0.636 0.630 0.909
H -2.224 -2.876 -0.717
O -3.086 1.375 4.209
H -1.998 0.487 2.567
C 2.322 -0.077 -3.292
C 0.214 1.463 0.155
H 1.435 -1.693 -2.566
C -1.229 2.478 2.361
H 0.991 3.456 -0.058
C -0.366 3.306 1.594
H 3.170 1.677 -4.057
H -1.337 -4.394 -0.883
C -0.730 -0.728 0.511
O 2.811 -0.768 -4.164
H 1.240 -3.421 0.554
H -0.266 4.347 1.870
H -1.265 -3.505 0.629
H -1.382 -1.383 1.074
C 0.803 -0.250 -1.253
H 1.614 1.939 -3.209
C -0.024 -1.206 -0.555
H -0.136 -2.689 -2.070
H 1.189 -4.420 -0.903
C -1.912 3.137 3.476
C 0.336 2.821 0.523
H -1.679 4.186 3.616

Frequencies (harmonic, cm-1): 20, 26, 52, 72, 78, 99, 113, 128, 179, 196, 203, 213, 237, 277, 285, 302, 316, 333, 352, 375, 416, 438, 447, 465, 483, 512, 530, 539, 557, 600, 641, 644, 663, 667, 707, 754, 777, 796, 830, 846, 866, 898, 904, 923, 936, 942, 950, 969, 982, 986, 995, 1036, 1066, 1091, 1119, 1148, 1160, 1178, 1206, 1226, 1252, 1284, 1322, 1333, 1335, 1359, 1377, 1396, 1405, 1409, 1417, 1425, 1427, 1452, 1458, 1472, 1479, 1495, 1503, 1513, 1523, 1528, 1545, 1616, 1655, 1671, 1691, 1758, 3010, 3036, 3039, 3070, 3111, 3116, 3118, 3124, 3149, 3164, 3177, 3178, 3192, 3205, 3247, 3628, 3840
Zero-point energy: 189.1 kcal/mol
Entropy at 298.15 K (vibrations below 60 cm^-1 counted as 60): 584.1 J/(mol K)
Rotational constants (GHz): 0.581, 0.186, 0.144